Electron affinities of radicals, calculated (gas phase, 298.15 K, ±0.5 kcal/mol)

radical,anion,electron affinity (kcal/mol)
[NH]c1ccc(Br)nc1,[NH-]c1ccc(Br)nc1,50.7
[NH]Cc1ccnc(O)n1,[NH-]Cc1ccnc(O)n1,31.8
NCc1ccnc([O])n1,NCc1ccnc([O-])n1,76.4